Computed tautomeric equilibria (gas phase, 298.15 K, from a machine-learned potential, ±2 kJ/mol)

tautomer A                     tautomer B                     ΔH (A to B) (kJ/mol)  ΔG (A to B) (kJ/mol)  B at equilibrium (%)
C=C(O)Oc1cccc(CCC)c1           CCCc1cccc(OC(C)=O)c1           -102                  -103                  >99
COC(O)=Cc1cccc(-c2ccco2)c1     COC(=O)Cc1cccc(-c2ccco2)c1     -91                   -92                   >99
COC(O)=Cc1cccc(OO)c1           COC(=O)Cc1cccc(OO)c1           -91                   -92                   >99
COC(O)=Cc1cccc(OS(C)(=O)=O)c1  COC(=O)Cc1cccc(OS(C)(=O)=O)c1  -95                   -95                   >99
COC(O)=Cc1cccc(P(=O)(OC)OC)c1  COC(=O)Cc1cccc(P(=O)(OC)OC)c1  -89                   -91                   >99
COCCc1cccc(C(=N)O)c1           COCCc1cccc(C(N)=O)c1           -49                   -49                   >99
C=C(O)Cc1cccc(COC)c1           COCc1cccc(CC(C)=O)c1           -47                   -50                   >99
COCc1cccc(C=C(C)O)c1           COCc1cccc(CC(C)=O)c1           -30                   -33                   >99
COOc1cccc(C=C(O)OC)c1          COOc1cccc(CC(=O)OC)c1          -93                   -94                   >99